**Tautomeric equilibria (computed, isolated molecules, 298.15 K, ±0.4 kcal/mol)**

tautomer A: tautomer B; ΔH (A to B) (kcal/mol); ΔG (A to B) (kcal/mol); B at equilibrium (%)
C#CC(N)C(=O)OCN: C#CC(=N)C(O)OCN; 16.7; 16.9; <1
C#CC(N)C(=O)OCN: C#CC(N)=C(O)OCN; 17.4; 17.7; <1
C#CCOC(=O)C(N)F: C#CCOC(O)C(=N)F; 16.0; 16.2; <1
C#CCOC(=O)C(N)F: C#CCOC(O)=C(N)F; 29.2; 29.0; <1